Deprotonation enthalpies of C#CCN(C)C=C, calculated (isolated molecules, 298.15 K, from a machine-learned potential, ±0.019 eV)

ion formed: atom | deprotonation enthalpy (eV)
[C-]#CCN(C)C=C: C | 16.244